## Effects of one substituent (calculated, isolated molecules, 298.15 K, from a machine-learned potential, ±2 kJ/mol)

### Bond dissociation enthalpy

substituent     molecule                     product                                bond dissociation enthalpy (kJ/mol)
H               CNC(=O)NCC(C)(C)C            CNC([NH])=O + [CH2]C(C)(C)C            381.7
isopropyl       CC(C)CNC(=O)NCC(C)(C)C       CC(C)CNC([NH])=O + [CH2]C(C)(C)C       381.8
methyl          CCNC(=O)NCC(C)(C)C           CCNC([NH])=O + [CH2]C(C)(C)C           382.0
ethyl           CCCNC(=O)NCC(C)(C)C          CCCNC([NH])=O + [CH2]C(C)(C)C          382.2
cyclopropyl     CC(C)(C)CNC(=O)NCC1CC1       [CH2]C(C)(C)C + [NH]C(=O)NCC1CC1       382.9
amino           CC(C)(C)CNC(=O)NCN           [CH2]C(C)(C)C + [NH]C(=O)NCN           384.5
ethynyl         C#CCNC(=O)NCC(C)(C)C         C#CCNC([NH])=O + [CH2]C(C)(C)C         385.7
benzyl          CC(C)(C)CNC(=O)NCCc1ccccc1   [CH2]C(C)(C)C + [NH]C(=O)NCCc1ccccc1   386.4
acetyl          CC(=O)CNC(=O)NCC(C)(C)C      CC(=O)CNC([NH])=O + [CH2]C(C)(C)C      387.3
carboxy         CC(C)(C)CNC(=O)NCC(=O)O      [CH2]C(C)(C)C + [NH]C(=O)NCC(=O)O      387.7
hydroxymethyl   CC(C)(C)CNC(=O)NCCO          [CH2]C(C)(C)C + [NH]C(=O)NCCO          388.0
formyl          CC(C)(C)CNC(=O)NCC=O         [CH2]C(C)(C)C + [NH]C(=O)NCC=O         388.1
carbamoyl       CC(C)(C)CNC(=O)NCC(N)=O      [CH2]C(C)(C)C + [NH]C(=O)NCC(N)=O      388.7
mercapto        CC(C)(C)CNC(=O)NCS           [CH2]C(C)(C)C + [NH]C(=O)NCS           389.5
hydroxy         CC(C)(C)CNC(=O)NCO           [CH2]C(C)(C)C + [NH]C(=O)NCO           391.3
acetoxy         CC(=O)OCNC(=O)NCC(C)(C)C     CC(=O)OCNC([NH])=O + [CH2]C(C)(C)C     392.3
acetamido       CC(=O)NCNC(=O)NCC(C)(C)C     CC(=O)NCNC([NH])=O + [CH2]C(C)(C)C     392.5
cyano           CC(C)(C)CNC(=O)NCC#N         [CH2]C(C)(C)C + N#CCNC([NH])=O         392.5
dimethylamino   CN(C)CNC(=O)NCC(C)(C)C       CN(C)CNC([NH])=O + [CH2]C(C)(C)C       393.7
methylsulfonyl  CC(C)(C)CNC(=O)NCS(C)(=O)=O  [CH2]C(C)(C)C + CS(=O)(=O)CNC([NH])=O  395.4

substituent      molecule                      product                                bond dissociation enthalpy (kJ/mol)
methylthio       CSCC(O)COP(=O)(O)O            CS[CH]C(O)COP(=O)(O)O + [H]            392.3
carbamoyl        NC(=O)CC(O)COP(=O)(O)O        NC(=O)[CH]C(O)COP(=O)(O)O + [H]        398.8
cyano            N#CCC(O)COP(=O)(O)O           N#C[CH]C(O)COP(=O)(O)O + [H]           401.4
tert-butyl       CC(C)(C)CC(O)COP(=O)(O)O      CC(C)(C)[CH]C(O)COP(=O)(O)O + [H]      414.3
benzyl           O=P(O)(O)OCC(O)CCc1ccccc1     O=P(O)(O)OCC(O)[CH]Cc1ccccc1 + [H]     414.9
nitro            O=[N+]([O-])CC(O)COP(=O)(O)O  O=[N+]([O-])[CH]C(O)COP(=O)(O)O + [H]  417.7
trifluoromethyl  O=P(O)(O)OCC(O)CC(F)(F)F      O=P(O)(O)OCC(O)[CH]C(F)(F)F + [H]      429.9
H                CC(O)COP(=O)(O)O              [CH2]C(O)COP(=O)(O)O + [H]             430.6

### Loss of carbon dioxide

substituent     molecule                  product                   reaction enthalpy (kJ/mol)
cyano           N#CCCC(C#N)C(=O)O         N#CCCCC#N + O=C=O         -47.3
carboxy         N#CCCC(C(=O)O)C(=O)O      N#CCCCC(=O)O + O=C=O      -44.7
chloro          N#CCCC(Cl)C(=O)O          N#CCCCCl + O=C=O          -42.2
methylsulfonyl  CS(=O)(=O)C(CCC#N)C(=O)O  CS(=O)(=O)CCCC#N + O=C=O  -41.6
2-oxopropyl     CC(=O)CC(CCC#N)C(=O)O     CC(=O)CCCCC#N + O=C=O     -29.4
2-hydroxyethyl  N#CCCC(CCO)C(=O)O         N#CCCCCCO + O=C=O         -26.9
H               N#CCCCC(=O)O              CCCC#N + O=C=O            -25.8